Computed conformers (isolated molecules, atoms numbered as in the SMILES, hydrogens last, from a machine-learned potential, ±0.4 kJ/mol)

**CC(=O)N/C=C/[C@H](O)B(O)O**

conformer	shape	ΔE (kJ/mol)
1	C1-C2-N4-C5 178°; C2-N4-C5-C6 -176°; C5-C6-C7-O8 -116°; C6-C7-O8-H19 52°; C6-C7-B9-O10 -61°; hydrogen bond O11-H···O8 2.10 Å	0.00
2	C1-C2-N4-C5 177°; C2-N4-C5-C6 178°; C5-C6-C7-O8 -127°; C6-C7-O8-H19 -140°; C6-C7-B9-O10 -43°; hydrogen bond O8-H···O11 2.19 Å	9.95
3	C1-C2-N4-C5 -1°; C2-N4-C5-C6 -178°; C5-C6-C7-O8 -119°; C6-C7-O8-H19 52°; C6-C7-B9-O10 -50°; hydrogen bond O11-H···O8 2.13 Å	13.47
4	C1-C2-N4-C5 0°; C2-N4-C5-C6 -179°; C5-C6-C7-O8 17°; C6-C7-O8-H19 62°; C6-C7-B9-O10 -71°	36.27
5	C1-C2-N4-C5 -1°; C2-N4-C5-C6 -179°; C5-C6-C7-O8 -122°; C6-C7-O8-H19 51°; C6-C7-B9-O10 78°	36.30

**CC(=O)n1c(CO)nnc1CC(C)(C)C**

conformer	shape	ΔE (kJ/mol)
1	C1-C2-N4-C5 28°; N4-C5-C6-O7 60°; C5-C6-O7-H21 65°; N9-C10-C11-C12 -89°; C10-C11-C12-C13 -178°	0.00
2	C1-C2-N4-C5 -11°; N4-C5-C6-O7 -62°; C5-C6-O7-H21 -65°; N9-C10-C11-C12 -81°; C10-C11-C12-C13 68°	1.91
3	C1-C2-N4-C5 -152°; N4-C5-C6-O7 -71°; C5-C6-O7-H21 72°; N9-C10-C11-C12 -85°; C10-C11-C12-C13 -57°; hydrogen bond O7-H···O3 2.02 Å	1.96
4	C1-C2-N4-C5 -17°; N4-C5-C6-O7 -62°; C5-C6-O7-H21 -65°; N9-C10-C11-C12 7°; C10-C11-C12-C13 178°	4.54
5	C1-C2-N4-C5 -174°; N4-C5-C6-O7 178°; C5-C6-O7-H21 3°; N9-C10-C11-C12 -2°; C10-C11-C12-C13 63°; hydrogen bond O7-H···N8 2.05 Å	6.52

**C=C[C@H](CC)OC(=O)CCC#N**

conformer	shape	ΔE (kJ/mol)
1	C1-C2-C3-C4 -129°; C2-C3-C4-C5 178°; C2-C3-O6-C7 -86°; C3-O6-C7-O8 -4°; O6-C7-C9-C10 174°	0.00
2	C1-C2-C3-C4 -117°; C2-C3-C4-C5 67°; C2-C3-O6-C7 -153°; C3-O6-C7-O8 0°; O6-C7-C9-C10 -179°	1.16
3	C1-C2-C3-C4 -118°; C2-C3-C4-C5 -180°; C2-C3-O6-C7 -132°; C3-O6-C7-O8 0°; O6-C7-C9-C10 150°	2.83
4	C1-C2-C3-C4 120°; C2-C3-C4-C5 176°; C2-C3-O6-C7 -131°; C3-O6-C7-O8 2°; O6-C7-C9-C10 151°	3.32
5	C1-C2-C3-C4 -119°; C2-C3-C4-C5 66°; C2-C3-O6-C7 -154°; C3-O6-C7-O8 0°; O6-C7-C9-C10 -159°	3.87

**C#C[C@H]1CCN(C(=O)OC)[C@](Cl)(/N=C\c2nocc2COC)[C@H]1S**

conformer	shape	ΔE (kJ/mol)
1	C5-N6-C7-O8 175°; N6-C7-O9-C10 -180°; N6-C11-N13-C14 -36°; N13-C14-C15-N16 -61°; C18-C19-C20-O21 -118°	0.00
2	C5-N6-C7-O8 176°; N6-C7-O9-C10 -178°; N6-C11-N13-C14 -35°; N13-C14-C15-N16 -61°; C18-C19-C20-O21 -10°	5.33
3	C5-N6-C7-O8 164°; N6-C7-O9-C10 -179°; N6-C11-N13-C14 158°; N13-C14-C15-N16 68°; C18-C19-C20-O21 117°	6.86

**C#C[C@H]1CCN(C(=O)OC)[C@@](Cl)(/N=C/c2nocc2COC)[C@H]1S**

conformer	shape	ΔE (kJ/mol)
1	C5-N6-C7-O8 21°; N6-C7-O9-C10 -178°; N6-C11-N13-C14 -136°; N13-C14-C15-N16 -179°; C18-C19-C20-O21 -11°	0.00
2	C5-N6-C7-O8 -156°; N6-C7-O9-C10 178°; N6-C11-N13-C14 -141°; N13-C14-C15-N16 171°; C18-C19-C20-O21 -105°	5.64
3	C5-N6-C7-O8 -153°; N6-C7-O9-C10 178°; N6-C11-N13-C14 29°; N13-C14-C15-N16 -172°; C18-C19-C20-O21 -3°	12.26
4	C5-N6-C7-O8 21°; N6-C7-O9-C10 -180°; N6-C11-N13-C14 26°; N13-C14-C15-N16 180°; C18-C19-C20-O21 -11°	16.78
5	C5-N6-C7-O8 26°; N6-C7-O9-C10 -178°; N6-C11-N13-C14 34°; N13-C14-C15-N16 -163°; C18-C19-C20-O21 -106°	19.59